A distorted molecule, calculated positions (Å), displacements from the relaxed shape (Å), forces (eV/Å, ±0.009) and work on the way back, half of force times distance (eV). Atoms in the order of the SMILES, hydrogens last

## C[Si](C)(C)[C@H]1C(=O)NC(=O)[C@H]1CN

29
positions, displacements, forces, work
C -1.324 -1.856 1.921 0.000 0.000 0.000 -0.005 0.006 -0.025 0.000
Si -0.474 -0.383 1.152 0.000 0.000 0.000 -0.084 0.046 0.048 0.000
C -1.673 1.036 1.038 0.000 0.000 0.000 -0.001 -0.015 0.014 0.000
C 1.012 0.020 2.210 0.000 0.000 0.000 0.012 -0.012 -0.017 0.000
C 0.034 -1.003 -0.598 0.000 0.000 0.000 -0.089 0.261 -0.395 0.000
C -1.228 -1.070 -1.421 0.000 0.000 0.000 -1.493 0.701 -1.694 0.000
O -2.223 -1.728 -1.228 0.000 0.000 0.000 0.294 -0.150 0.339 0.000
N -1.179 -0.148 -2.551 -0.090 0.026 -0.076 9.648 -2.586 8.053 0.774
C 0.157 0.402 -2.562 0.000 0.000 0.000 -2.136 0.214 -1.292 0.000
O 0.478 1.268 -3.342 0.000 0.000 0.000 0.382 -0.057 0.266 0.000
C 1.034 -0.257 -1.509 0.000 0.000 0.000 -0.443 -0.166 -0.115 0.000
C 2.007 0.750 -0.918 0.000 0.000 0.000 -0.006 0.087 -0.021 0.000
N 1.291 1.937 -0.460 0.000 0.000 0.000 0.008 0.002 0.004 0.000
H -0.638 -2.696 2.035 0.000 0.000 0.000 0.012 -0.014 0.003 0.000
H -1.698 -1.598 2.914 0.000 0.000 0.000 -0.004 0.005 0.007 0.000
H -2.163 -2.184 1.309 0.000 0.000 0.000 0.007 0.003 0.006 0.000
H -1.204 1.909 0.590 0.000 0.000 0.000 -0.008 0.002 -0.003 0.000
H -2.027 1.304 2.036 0.000 0.000 0.000 0.012 -0.003 -0.008 0.000
H -2.546 0.756 0.447 0.000 0.000 0.000 0.009 0.005 -0.001 0.000
H 1.479 0.963 1.937 0.000 0.000 0.000 0.001 0.007 0.000 0.000
H 0.685 0.093 3.249 0.000 0.000 0.000 -0.007 -0.006 -0.006 0.000
H 1.762 -0.772 2.164 0.000 0.000 0.000 0.009 -0.002 0.004 0.000
H 0.361 -2.028 -0.413 0.000 0.000 0.000 -0.042 -0.005 -0.045 0.000
H -1.842 0.036 -3.110 0.000 0.000 0.000 -6.026 1.684 -5.097 0.000
H 1.621 -1.002 -2.055 0.000 0.000 0.000 -0.024 0.023 -0.011 0.000
H 2.764 0.974 -1.676 0.000 0.000 0.000 -0.011 -0.008 0.005 0.000
H 2.516 0.296 -0.069 0.000 0.000 0.000 -0.015 -0.017 -0.017 0.000
H 1.028 2.492 -1.266 0.000 0.000 0.000 -0.007 -0.002 -0.004 0.000
H 1.898 2.518 0.102 0.000 0.000 0.000 0.003 -0.002 0.004 0.000

Sum of the work: 0.774 eV. Energy above the relaxed shape: 0.722 eV